Conformers of CC(=O)Nc1nc(/N=C(/O)c2ccc(S)cn2)ncc1C(F)F (calculated, isolated molecules, atoms numbered as in the SMILES, hydrogens last, from a machine-learned potential, ±0.1 kcal/mol)

| conformer | shape | energy above the lowest (kcal/mol) |
| --- | --- | --- |
| 1 | C1-C2-N4-C5 -172°; C2-N4-C5-N6 136°; N6-C7-N8-C9 -87°; N8-C9-O10-H28 0°; N8-C9-C11-C12 176° | 0.00 |
| 2 | C1-C2-N4-C5 171°; C2-N4-C5-N6 -135°; N6-C7-N8-C9 74°; N8-C9-O10-H28 1°; N8-C9-C11-C12 -165° | 0.04 |
| 3 | C1-C2-N4-C5 171°; C2-N4-C5-N6 -139°; N6-C7-N8-C9 -117°; N8-C9-O10-H28 3°; N8-C9-C11-C12 -158° | 0.04 |
| 4 | C1-C2-N4-C5 172°; C2-N4-C5-N6 -140°; N6-C7-N8-C9 -105°; N8-C9-O10-H28 2°; N8-C9-C11-C12 -170° | 0.08 |
| 5 | C1-C2-N4-C5 -171°; C2-N4-C5-N6 138°; N6-C7-N8-C9 -115°; N8-C9-O10-H28 3°; N8-C9-C11-C12 -162° | 0.22 |